## Geometry and vibrations of CN(C)c1ccc(S)o1, C6H9NOS (calculated, gas phase, Å, at the energy minimum)

18
CN(C)c1ccc(S)o1 C6H9NOS
C -0.8164 0.4792 -1.2408
C 1.3568 0.6244 -1.7739
H 0.3043 -1.8471 1.6573
O 1.2650 0.3766 -0.4167
C -1.7866 -0.0774 1.4387
H 3.2543 -0.4493 -2.5993
H 0.2615 -0.6929 3.0067
H -0.1082 0.8931 -3.3410
H -2.1577 -1.0142 1.0036
H 1.5216 -0.5599 1.7764
C 0.4785 -0.8039 1.9470
N -0.3708 0.1154 1.2046
H -2.3447 0.7524 1.0109
S 2.9344 0.8456 -2.4568
H -1.9622 -0.0954 2.5113
H -1.8886 0.4553 -1.2998
C 0.1123 0.7048 -2.3054
C -0.0534 0.2932 -0.1228

Harmonic vibrations (cm^-1): 61, 127, 162, 176, 209, 233, 253, 305, 366, 372, 470, 545, 601, 631, 701, 753, 854, 928, 948, 962, 1016, 1031, 1085, 1129, 1150, 1182, 1206, 1232, 1270, 1359, 1408, 1448, 1470, 1497, 1505, 1510, 1520, 1581, 1644, 2658, 2981, 2988, 3095, 3105, 3141, 3164, 3263, 3279
Zero-point energy: 89.5 kcal/mol
Entropy at 298.15 K (vibrations below 60 cm^-1 counted as 60): 400.4 J/(mol K)
Rotational constants (GHz): 3.461, 0.796, 0.662